Reaction energies (calculated, isolated molecules, 298.15 K, machine-learned potential, ±0.6 kcal/mol):

{"reaction": "N#Cc1ccc(N)cc1 + O = NC(=O)c1ccc(N)cc1", "reaction_enthalpy_kcal_per_mol": -16.9, "delta_g_kcal_per_mol": -5.6}
{"reaction": "N#Cc1ccc(N)cc1 + ClCl = N#Cc1ccc(N)c(Cl)c1 + Cl", "reaction_enthalpy_kcal_per_mol": -29.4, "delta_g_kcal_per_mol": -28.8}
{"reaction": "N#Cc1ccc(N)cc1 + ClCl = N#Cc1ccc(N)cc1Cl + Cl", "reaction_enthalpy_kcal_per_mol": -27.5, "delta_g_kcal_per_mol": -27.0}
{"reaction": "N#Cc1ccc(N)cc1 + O[N+](=O)[O-] = N#Cc1ccc(N)c([N+](=O)[O-])c1 + O", "reaction_enthalpy_kcal_per_mol": -30.0, "delta_g_kcal_per_mol": -28.9}
{"reaction": "N#Cc1ccc(N)cc1 + O[N+](=O)[O-] = N#Cc1ccc(N)cc1[N+](=O)[O-] + O", "reaction_enthalpy_kcal_per_mol": -24.1, "delta_g_kcal_per_mol": -22.6}
{"reaction": "N#Cc1ccc(N)cc1 + C = C#N + Cc1ccc(N)cc1", "reaction_enthalpy_kcal_per_mol": 11.2, "delta_g_kcal_per_mol": 10.0}